## Computed conformers (isolated molecules, atoms numbered as in the SMILES, hydrogens last, ±0.004 eV)

### C=C(C)C(=C)CO/C=C\C1CC1

conformer: shape | ΔE (eV)
1: C1-C2-C4-C5 -180°; C2-C4-C6-O7 180°; C4-C6-O7-C8 176°; C6-O7-C8-C9 166°; C8-C9-C10-C11 -147° | 0.000
2: C1-C2-C4-C5 180°; C2-C4-C6-O7 64°; C4-C6-O7-C8 69°; C6-O7-C8-C9 -169°; C8-C9-C10-C11 125° | 0.029
3: C1-C2-C4-C5 179°; C2-C4-C6-O7 -179°; C4-C6-O7-C8 178°; C6-O7-C8-C9 172°; C8-C9-C10-C11 37° | 0.044
4: C1-C2-C4-C5 179°; C2-C4-C6-O7 63°; C4-C6-O7-C8 67°; C6-O7-C8-C9 -174°; C8-C9-C10-C11 -41° | 0.053
5: C1-C2-C4-C5 180°; C2-C4-C6-O7 180°; C4-C6-O7-C8 -179°; C6-O7-C8-C9 -174°; C8-C9-C10-C11 45° | 0.060

### C=C(C)C(=C)CO/C=C/[C@@H]1CO1

1: C1-C2-C4-C5 -180°; C2-C4-C6-O7 69°; C4-C6-O7-C8 -177°; C6-O7-C8-C9 -1°; C8-C9-C10-C11 72° | 0.000
2: C1-C2-C4-C5 180°; C2-C4-C6-O7 -69°; C4-C6-O7-C8 178°; C6-O7-C8-C9 0°; C8-C9-C10-C11 71° | 0.000
3: C1-C2-C4-C5 179°; C2-C4-C6-O7 -175°; C4-C6-O7-C8 83°; C6-O7-C8-C9 -6°; C8-C9-C10-C11 75° | 0.007
4: C1-C2-C4-C5 179°; C2-C4-C6-O7 -179°; C4-C6-O7-C8 180°; C6-O7-C8-C9 -1°; C8-C9-C10-C11 -37° | 0.018
5: C1-C2-C4-C5 47°; C2-C4-C6-O7 45°; C4-C6-O7-C8 73°; C6-O7-C8-C9 2°; C8-C9-C10-C11 74° | 0.071

### C=C(C)C(=C)CO/C=C\[C@@H]1CO1

1: C1-C2-C4-C5 179°; C2-C4-C6-O7 -179°; C4-C6-O7-C8 -174°; C6-O7-C8-C9 -160°; C8-C9-C10-C11 -149° | 0.000
2: C1-C2-C4-C5 179°; C2-C4-C6-O7 -67°; C4-C6-O7-C8 174°; C6-O7-C8-C9 -158°; C8-C9-C10-C11 -150° | 0.004
3: C1-C2-C4-C5 -179°; C2-C4-C6-O7 -68°; C4-C6-O7-C8 175°; C6-O7-C8-C9 -163°; C8-C9-C10-C11 -149° | 0.004
4: C1-C2-C4-C5 180°; C2-C4-C6-O7 68°; C4-C6-O7-C8 -176°; C6-O7-C8-C9 -177°; C8-C9-C10-C11 -151° | 0.012
5: C1-C2-C4-C5 -179°; C2-C4-C6-O7 62°; C4-C6-O7-C8 65°; C6-O7-C8-C9 -179°; C8-C9-C10-C11 -78° | 0.064

### C=C(C)C(=C)CO/C=C/NC(C)=O

1: C1-C2-C4-C5 180°; C2-C4-C6-O7 -180°; C4-C6-O7-C8 179°; C6-O7-C8-C9 1°; C8-C9-N10-C11 -178° | 0.000
2: C1-C2-C4-C5 179°; C2-C4-C6-O7 65°; C4-C6-O7-C8 66°; C6-O7-C8-C9 -149°; C8-C9-N10-C11 -3° | 0.055
3: C1-C2-C4-C5 180°; C2-C4-C6-O7 -179°; C4-C6-O7-C8 178°; C6-O7-C8-C9 171°; C8-C9-N10-C11 1° | 0.083
4: C1-C2-C4-C5 180°; C2-C4-C6-O7 -180°; C4-C6-O7-C8 180°; C6-O7-C8-C9 0°; C8-C9-N10-C11 179° | 0.098

### C=C(C)C(=C)CO/C=C/[Si](C)(C)C

1: C1-C2-C4-C5 179°; C2-C4-C6-O7 -69°; C4-C6-O7-C8 -180°; C6-O7-C8-C9 -1°; C8-C9-Si10-C11 -1° | 0.000
2: C1-C2-C4-C5 -179°; C2-C4-C6-O7 69°; C4-C6-O7-C8 -176°; C6-O7-C8-C9 -1°; C8-C9-Si10-C11 2° | 0.000
3: C1-C2-C4-C5 179°; C2-C4-C6-O7 -177°; C4-C6-O7-C8 83°; C6-O7-C8-C9 -7°; C8-C9-Si10-C11 118° | 0.004
4: C1-C2-C4-C5 45°; C2-C4-C6-O7 46°; C4-C6-O7-C8 75°; C6-O7-C8-C9 2°; C8-C9-Si10-C11 124° | 0.076
5: C1-C2-C4-C5 178°; C2-C4-C6-O7 -177°; C4-C6-O7-C8 -180°; C6-O7-C8-C9 -173°; C8-C9-Si10-C11 -117° | 0.087

### C=C(C)C(=C)CO/C=C/c1ccc(C)cc1

1: C1-C2-C4-C5 -179°; C2-C4-C6-O7 179°; C4-C6-O7-C8 -179°; C6-O7-C8-C9 -1°; C8-C9-C10-C11 -24° | 0.000
2: C1-C2-C4-C5 -179°; C2-C4-C6-O7 68°; C4-C6-O7-C8 -177°; C6-O7-C8-C9 -2°; C8-C9-C10-C11 -26° | 0.011
3: C1-C2-C4-C5 -173°; C2-C4-C6-O7 54°; C4-C6-O7-C8 74°; C6-O7-C8-C9 -1°; C8-C9-C10-C11 -25° | 0.041
4: C1-C2-C4-C5 -174°; C2-C4-C6-O7 55°; C4-C6-O7-C8 73°; C6-O7-C8-C9 3°; C8-C9-C10-C11 24° | 0.045
5: C1-C2-C4-C5 -180°; C2-C4-C6-O7 63°; C4-C6-O7-C8 66°; C6-O7-C8-C9 -158°; C8-C9-C10-C11 21° | 0.048